# Geometry (computed, isolated molecules, Å, at the energy minimum)

18
C8H6N2O2
H -1.26 0.84 2.91
H -3.04 0.46 0.08
C 0.79 -0.40 -1.26
C 1.81 -0.74 -2.11
N -1.37 0.11 -0.41
C 0.53 0.18 1.11
C 2.72 -0.42 -0.13
H 3.57 -0.40 0.53
C -1.71 0.68 1.94
C -0.62 -0.23 -1.41
C -0.81 0.31 0.85
H 1.87 -0.99 -3.15
H 0.92 0.35 2.10
H -1.10 -0.37 -2.37
C 1.38 -0.19 0.03
O -3.68 0.71 0.78
N -2.99 0.87 1.95
O 2.97 -0.76 -1.42
SMILES: O/N=C\c1cc2cocc2cn1